# Conformers (calculated, gas phase, atoms numbered as in the SMILES, hydrogens last, ±0.004 eV)

## C=C[C@H](C[C@H](C=C)S(C)(=O)=O)c1cccs1

| conformer | shape | ΔE (eV) |
| --- | --- | --- |
| 1 | C1-C2-C3-C4 122°; C2-C3-C4-C5 174°; C3-C4-C5-C6 -67°; C4-C5-C6-C7 117°; C4-C5-S8-C9 -174° | 0.000 |
| 2 | C1-C2-C3-C4 10°; C2-C3-C4-C5 68°; C3-C4-C5-C6 -150°; C4-C5-C6-C7 124°; C4-C5-S8-C9 -172° | 0.076 |
| 3 | C1-C2-C3-C4 4°; C2-C3-C4-C5 178°; C3-C4-C5-C6 -70°; C4-C5-C6-C7 -12°; C4-C5-S8-C9 65° | 0.081 |
| 4 | C1-C2-C3-C4 0°; C2-C3-C4-C5 177°; C3-C4-C5-C6 -74°; C4-C5-C6-C7 -12°; C4-C5-S8-C9 -72° | 0.103 |
| 5 | C1-C2-C3-C4 2°; C2-C3-C4-C5 174°; C3-C4-C5-C6 -69°; C4-C5-C6-C7 128°; C4-C5-S8-C9 -66° | 0.109 |

## C=C[C@@H](C[C@H](C=C)[S@](C)=O)C(=C)C

| conformer | shape | ΔE (eV) |
| --- | --- | --- |
| 1 | C1-C2-C3-C4 -142°; C2-C3-C4-C5 -178°; C3-C4-C5-C6 -174°; C4-C5-C6-C7 119°; C4-C5-S8-C9 -179° | 0.000 |
| 2 | C1-C2-C3-C4 -9°; C2-C3-C4-C5 -73°; C3-C4-C5-C6 -81°; C4-C5-C6-C7 -2°; C4-C5-S8-C9 60° | 0.000 |
| 3 | C1-C2-C3-C4 118°; C2-C3-C4-C5 176°; C3-C4-C5-C6 -174°; C4-C5-C6-C7 118°; C4-C5-S8-C9 -177° | 0.003 |
| 4 | C1-C2-C3-C4 115°; C2-C3-C4-C5 69°; C3-C4-C5-C6 -88°; C4-C5-C6-C7 151°; C4-C5-S8-C9 65° | 0.021 |
| 5 | C1-C2-C3-C4 122°; C2-C3-C4-C5 -66°; C3-C4-C5-C6 -75°; C4-C5-C6-C7 142°; C4-C5-S8-C9 67° | 0.022 |

## C=C[C@H](C[C@H](C=C)C(=C)C)[S@](C)=O

| conformer | shape | ΔE (eV) |
| --- | --- | --- |
| 1 | C1-C2-C3-C4 38°; C2-C3-C4-C5 71°; C3-C4-C5-C6 -172°; C4-C5-C6-C7 119°; C4-C5-C8-C9 21° | 0.000 |
| 2 | C1-C2-C3-C4 1°; C2-C3-C4-C5 80°; C3-C4-C5-C6 -171°; C4-C5-C6-C7 121°; C4-C5-C8-C9 22° | 0.010 |
| 3 | C1-C2-C3-C4 -127°; C2-C3-C4-C5 155°; C3-C4-C5-C6 -68°; C4-C5-C6-C7 118°; C4-C5-C8-C9 105° | 0.022 |
| 4 | C1-C2-C3-C4 -126°; C2-C3-C4-C5 157°; C3-C4-C5-C6 -65°; C4-C5-C6-C7 120°; C4-C5-C8-C9 -113° | 0.022 |
| 5 | C1-C2-C3-C4 -1°; C2-C3-C4-C5 179°; C3-C4-C5-C6 -62°; C4-C5-C6-C7 118°; C4-C5-C8-C9 -120° | 0.042 |

## C=C[C@@H](C[C@H](C=C)[S@](C)=O)C(=O)OC

| conformer | shape | ΔE (eV) |
| --- | --- | --- |
| 1 | C1-C2-C3-C4 -10°; C2-C3-C4-C5 -72°; C3-C4-C5-C6 -84°; C4-C5-C6-C7 140°; C4-C5-S8-C9 62° | 0.000 |
| 2 | C1-C2-C3-C4 117°; C2-C3-C4-C5 -178°; C3-C4-C5-C6 -172°; C4-C5-C6-C7 122°; C4-C5-S8-C9 -175° | 0.008 |
| 3 | C1-C2-C3-C4 117°; C2-C3-C4-C5 177°; C3-C4-C5-C6 -88°; C4-C5-C6-C7 140°; C4-C5-S8-C9 66° | 0.012 |
| 4 | C1-C2-C3-C4 112°; C2-C3-C4-C5 -66°; C3-C4-C5-C6 -72°; C4-C5-C6-C7 144°; C4-C5-S8-C9 67° | 0.016 |
| 5 | C1-C2-C3-C4 98°; C2-C3-C4-C5 41°; C3-C4-C5-C6 -174°; C4-C5-C6-C7 144°; C4-C5-S8-C9 62° | 0.021 |

## C=C[C@H](C[C@H](C=C)C(=O)OC)[S@@](C)=O

| conformer | shape | ΔE (eV) |
| --- | --- | --- |
| 1 | C1-C2-C3-C4 -139°; C2-C3-C4-C5 89°; C3-C4-C5-C6 69°; C4-C5-C6-C7 15°; C4-C5-C8-O9 120° | 0.000 |
| 2 | C1-C2-C3-C4 -124°; C2-C3-C4-C5 150°; C3-C4-C5-C6 179°; C4-C5-C6-C7 117°; C4-C5-C8-O9 -96° | 0.028 |
| 3 | C1-C2-C3-C4 -1°; C2-C3-C4-C5 82°; C3-C4-C5-C6 -173°; C4-C5-C6-C7 123°; C4-C5-C8-O9 36° | 0.034 |
| 4 | C1-C2-C3-C4 -119°; C2-C3-C4-C5 71°; C3-C4-C5-C6 59°; C4-C5-C6-C7 94°; C4-C5-C8-O9 131° | 0.045 |
| 5 | C1-C2-C3-C4 50°; C2-C3-C4-C5 64°; C3-C4-C5-C6 -180°; C4-C5-C6-C7 119°; C4-C5-C8-O9 -111° | 0.058 |

## C=C[C@H](C[C@H](C=C)C(=O)OC)[S@](C)=O

| conformer | shape | ΔE (eV) |
| --- | --- | --- |
| 1 | C1-C2-C3-C4 -125°; C2-C3-C4-C5 57°; C3-C4-C5-C6 177°; C4-C5-C6-C7 122°; C4-C5-C8-O9 33° | 0.000 |
| 2 | C1-C2-C3-C4 -130°; C2-C3-C4-C5 131°; C3-C4-C5-C6 -176°; C4-C5-C6-C7 117°; C4-C5-C8-O9 -87° | 0.007 |
| 3 | C1-C2-C3-C4 4°; C2-C3-C4-C5 77°; C3-C4-C5-C6 -172°; C4-C5-C6-C7 121°; C4-C5-C8-O9 42° | 0.031 |
| 4 | C1-C2-C3-C4 29°; C2-C3-C4-C5 165°; C3-C4-C5-C6 -62°; C4-C5-C6-C7 112°; C4-C5-C8-O9 56° | 0.040 |
| 5 | C1-C2-C3-C4 -1°; C2-C3-C4-C5 -180°; C3-C4-C5-C6 -62°; C4-C5-C6-C7 111°; C4-C5-C8-O9 84° | 0.046 |